Calculated proton affinities (isolated molecules, 298.15 K, from a machine-learned potential, ±0.5 kcal/mol)

NC(=O)c1cnccc1Cl

ion formed            atom  proton affinity (kcal/mol)
NC(=O)c1c[nH+]ccc1Cl  N     218.1
NC(=[OH+])c1cnccc1Cl  O     207.7

NC(=O)c1cnccc1N

ion formed            atom  proton affinity (kcal/mol)
NC(=O)c1c[nH+]ccc1N   N     231.7
NC(=[OH+])c1cnccc1N   O     211.6
NC(=O)c1cnccc1[NH3+]  N     211.4

NC(=O)c1cnccc1S

ion formed           atom  proton affinity (kcal/mol)
NC(=O)c1c[nH+]ccc1S  N     222.5
NC(=[OH+])c1cnccc1S  O     207.8

NCc1ccncc1-c1ccccc1

ion formed                atom  proton affinity (kcal/mol)
NCc1cc[nH+]cc1-c1ccccc1   N     232.1
[NH3+]Cc1ccncc1-c1ccccc1  N     222.0

NCc1ccncc1C1CC1

ion formed            atom  proton affinity (kcal/mol)
NCc1cc[nH+]cc1C1CC1   N     233.0
[NH3+]Cc1ccncc1C1CC1  N     220.0

NCc1ccncc1CN

ion formed         atom  proton affinity (kcal/mol)
NCc1cc[nH+]cc1CN   N     233.9
NCc1ccncc1C[NH3+]  N     233.8
NCc1cnccc1C[NH3+]  N     233.2

NCc1ccncc1CO

ion formed         atom  proton affinity (kcal/mol)
NCc1cc[nH+]cc1CO   N     229.2
[NH3+]Cc1ccncc1CO  N     223.8

NCc1ccncc1F

ion formed        atom  proton affinity (kcal/mol)
NCc1cc[nH+]cc1F   N     223.2
[NH3+]Cc1ccncc1F  N     214.1

NCc1ccncc1N

ion formed        atom  proton affinity (kcal/mol)
NCc1cc[nH+]cc1N   N     233.1
Nc1cnccc1C[NH3+]  N     220.6
NCc1ccncc1[NH3+]  N     218.5

NCc1ccncc1O

ion formed        atom  proton affinity (kcal/mol)
NCc1cc[nH+]cc1O   N     230.6
[NH3+]Cc1ccncc1O  N     216.5

NCc1ccncc1S

ion formed        atom  proton affinity (kcal/mol)
NCc1cc[nH+]cc1S   N     226.7
[NH3+]Cc1ccncc1S  N     216.9

NCc1ccncc1[N+](=O)[O-]

ion formed                   atom  proton affinity (kcal/mol)
[NH3+]Cc1ccncc1[N+](=O)[O-]  N     216.0
NCc1cc[nH+]cc1[N+](=O)[O-]   N     216.0